## Computed acidities (isolated molecules, 298.15 K, from a machine-learned potential, ±0.5 kcal/mol)

### COC(=O)CN

| ion formed | atom | deprotonation enthalpy (kcal/mol) |
| --- | --- | --- |
| COC(=O)[CH-]N | C | 372.8 |
| COC(=O)C[NH-] | N | 389.1 |

### O=c1cc(C(F)(F)F)[nH]c(=O)[nH]1

| ion formed | atom | deprotonation enthalpy (kcal/mol) |
| --- | --- | --- |
| O=c1cc(C(F)(F)F)[n-]c(=O)[nH]1 | N | 322.9 |
| O=c1cc(C(F)(F)F)[nH]c(=O)[n-]1 | N | 336.9 |

### CC(=O)CC(=O)C=CC(O)C(N)=O

| ion formed | atom | deprotonation enthalpy (kcal/mol) |
| --- | --- | --- |
| CC(=O)CC(=O)C=C[C-](O)C(N)=O | C | 322.6 |
| CC(=O)[CH-]C(=O)C=CC(O)C(N)=O | C | 325.8 |
| [CH2-]C(=O)CC(=O)C=CC(O)C(N)=O | C | 341.1 |
| CC(=O)CC(=O)C=CC(O)C([NH-])=O | N | 343.9 |
| CC(=O)CC(=O)C=CC([O-])C(N)=O | O | 348.4 |

### O=[N+]([O-])CC(O)CBr

| ion formed | atom | deprotonation enthalpy (kcal/mol) |
| --- | --- | --- |
| O=[N+]([O-])[CH-]C(O)CBr | C | 339.8 |
| O=[N+]([O-])CC([O-])CBr | O | 349.3 |

### CC(=O)N=CN

| ion formed | atom | deprotonation enthalpy (kcal/mol) |
| --- | --- | --- |
| [CH2-]C(=O)N=CN | C | 369.5 |

### CS(=O)(=O)CNC(=O)c1cccc(S(C)(=O)=O)c1

| ion formed | atom | deprotonation enthalpy (kcal/mol) |
| --- | --- | --- |
| CS(=O)(=O)C[N-]C(=O)c1cccc(S(C)(=O)=O)c1 | N | 328.6 |
| CS(=O)(=O)[CH-]NC(=O)c1cccc(S(C)(=O)=O)c1 | C | 347.7 |
| [CH2-]S(=O)(=O)CNC(=O)c1cccc(S(C)(=O)=O)c1 | C | 353.4 |
| [CH2-]S(=O)(=O)c1cccc(C(=O)NCS(C)(=O)=O)c1 | C | 353.6 |

### O=[N+]([O-])c1ccc(CO)s1

| ion formed | atom | deprotonation enthalpy (kcal/mol) |
| --- | --- | --- |
| O=[N+]([O-])c1ccc(C[O-])s1 | O | 352.3 |

### NCc1cncc(C(F)(F)F)c1

| ion formed | atom | deprotonation enthalpy (kcal/mol) |
| --- | --- | --- |
| [NH-]Cc1cncc(C(F)(F)F)c1 | N | 379.9 |